# Conformers (computed, gas phase, atoms numbered as in the SMILES, hydrogens last, ±0.004 eV)

## C#C[C@]1(NO)C[C@H](/C=N/OC=C)[C@@H](CC)CO1

| conformer | shape | ΔE (eV) |
| --- | --- | --- |
| 1 | C2-C3-N4-O5 -58°; C3-N4-O5-H20 -124°; C6-C7-C8-N9 118°; C8-N9-O10-C11 -180°; N9-O10-C11-C12 -1°; C2 on C3 equatorial; N4 on C3 axial; C8 on C7 equatorial; C14 on C13 equatorial | 0.000 |
| 2 | C2-C3-N4-O5 -58°; C3-N4-O5-H20 -127°; C6-C7-C8-N9 -105°; C8-N9-O10-C11 178°; N9-O10-C11-C12 -177°; C2 on C3 equatorial; N4 on C3 axial; C8 on C7 equatorial; C14 on C13 equatorial | 0.012 |
| 3 | C2-C3-N4-O5 -57°; C3-N4-O5-H20 -127°; C6-C7-C8-N9 -110°; C8-N9-O10-C11 178°; N9-O10-C11-C12 0°; C2 on C3 equatorial; N4 on C3 axial; C8 on C7 equatorial; C14 on C13 equatorial | 0.034 |
| 4 | C2-C3-N4-O5 -57°; C3-N4-O5-H20 -124°; C6-C7-C8-N9 -7°; C8-N9-O10-C11 -180°; N9-O10-C11-C12 0°; C2 on C3 equatorial; N4 on C3 axial; C8 on C7 equatorial; C14 on C13 equatorial | 0.036 |
| 5 | C2-C3-N4-O5 69°; C3-N4-O5-H20 -111°; C6-C7-C8-N9 122°; C8-N9-O10-C11 -177°; N9-O10-C11-C12 1°; C2 on C3 equatorial; N4 on C3 axial; C8 on C7 equatorial; C14 on C13 equatorial | 0.057 |

## C#C[C@]1(NO)C[C@H](/C=N\OC=C)[C@H](CC)CO1

| conformer | shape | ΔE (eV) |
| --- | --- | --- |
| 1 | C2-C3-N4-O5 -55°; C3-N4-O5-H20 54°; C6-C7-C8-N9 160°; C8-N9-O10-C11 -176°; N9-O10-C11-C12 1°; C2 on C3 equatorial; N4 on C3 axial; C8 on C7 equatorial; C14 on C13 axial | 0.000 |
| 2 | C2-C3-N4-O5 -57°; C3-N4-O5-H20 54°; C6-C7-C8-N9 -33°; C8-N9-O10-C11 -179°; N9-O10-C11-C12 -1°; C2 on C3 equatorial; N4 on C3 axial; C8 on C7 equatorial; C14 on C13 axial | 0.111 |
| 3 | C2-C3-N4-O5 71°; C3-N4-O5-H20 -112°; C6-C7-C8-N9 156°; C8-N9-O10-C11 -178°; N9-O10-C11-C12 178°; C2 on C3 equatorial; N4 on C3 axial; C8 on C7 equatorial; C14 on C13 axial | 0.131 |
| 4 | C2-C3-N4-O5 -179°; C3-N4-O5-H20 127°; C6-C7-C8-N9 -37°; C8-N9-O10-C11 180°; N9-O10-C11-C12 179° | 0.166 |

## C#C[C@]1(NO)CC[C@H](C#N)C1

| conformer | shape | ΔE (eV) |
| --- | --- | --- |
| 1 | C2-C3-N4-O5 56°; C3-N4-O5-H14 127° | 0.000 |
| 2 | C2-C3-N4-O5 56°; C3-N4-O5-H14 -53° | 0.006 |
| 3 | C2-C3-N4-O5 166°; C3-N4-O5-H14 129° | 0.025 |
| 4 | C2-C3-N4-O5 57°; C3-N4-O5-H14 125° | 0.075 |
| 5 | C2-C3-N4-O5 167°; C3-N4-O5-H14 129° | 0.093 |

## C#C[C@]1(O)[C@H](N)CCCC[C@H](Cl)[C@@H]1[N+](=O)[O-]

| conformer | shape | ΔE (eV) |
| --- | --- | --- |
| 1 | C2-C3-O4-H18 68°; C3-C5-N6-H20 -72°; C11-C13-N14-O15 -27°; hydrogen bond O4-H···O16 2.01 Å | 0.000 |
| 2 | C2-C3-O4-H18 -78°; C3-C5-N6-H20 164°; C11-C13-N14-O15 73°; hydrogen bond O4-H···N6 2.01 Å | 0.019 |
| 3 | C2-C3-O4-H18 52°; C3-C5-N6-H20 44°; C11-C13-N14-O15 -106°; hydrogen bond O4-H···O15 1.98 Å | 0.046 |
| 4 | C2-C3-O4-H18 65°; C3-C5-N6-H20 54°; C11-C13-N14-O15 -26°; hydrogen bond O4-H···O16 2.03 Å | 0.068 |
| 5 | C2-C3-O4-H18 -79°; C3-C5-N6-H20 -79°; C11-C13-N14-O15 91°; hydrogen bond O4-H···N6 1.97 Å | 0.123 |